# Isomers of C20H30FNO2, calculated (gas phase, 298.15 K, ±1.4 kJ/mol)

isomer: ΔH relative to the lowest isomer listed (kJ/mol)
- CCO[C@@H](Oc1cccc(F)c1C)[C@@H]1CCC[C@H]2NCCC[C@H]2C1: 12
- CCO[C@@H](Oc1cccc(F)c1C)[C@H]1CCC[C@@H]2NCCC[C@@H]2C1: 5
- CCO[C@@H](Oc1cccc(F)c1C)[C@@H]1CCC[C@@H]2NCCC[C@@H]2C1: 4
- CCO[C@@H](Oc1cccc(F)c1C)[C@@H]1CCC[C@H]2NCCC[C@@H]2C1: 0